Calculated enthalpies of isomers (isolated molecules, 298.15 K):

**C14H14OS (±0.3 kcal/mol)**

isomer: relative enthalpy (kcal/mol)
C=C[C@H](Oc1ccccc1)S/C=C\C#CC: 0.0
C=C[C@H](Oc1ccccc1)S/C=C/C#CC: 1.2

**C9H11NO (±0.2 kcal/mol)**

N#C/C=C/C=C/C=C/CCO: 0.0
N#C/C=C/C=C/C=C\CCO: 1.4
N#C/C=C/C=C\C=C\CCO: 1.5
N#C/C=C/C=C\C=C/CCO: 2.0

**C8H11NOS2 (±0.5 kcal/mol)**

CSCC(=O)NCc1cccs1: 0.0
CNc1c(O)cc(SC)cc1S: 8.6
CSCN(C=O)Cc1cccs1: 9.2

**C17H19ClN4O (±0.3 kcal/mol)**

Cl[C@]1(/N=C/c2ccccc2CNc2cnccn2)CCCOC1: 0.0
Cl[C@]1(/N=C\c2ccccc2CNc2cnccn2)CCCOC1: 7.9

**C11H15NOS2 (±0.2 kcal/mol)**

C#C[C@]12SCS[C@H]1N[C@@H]1CCCC[C@@]12O: 0.0
C#C[C@]12SCS[C@@H]1N[C@H]1CCCC[C@]12O: 11.1
C#C[C@]12SCS[C@@H]1N[C@H]1CCCC[C@@]12O: 12.3
C#C[C@]12SCS[C@@H]1N[C@@H]1CCCC[C@]12O: 20.4

**C5H8FNO2 (±0.4 kcal/mol)**

NC[C@H]1C[C@H](F)OC1=O: 0.0
NC(=O)CC(=O)CCF: 0.7
NC[C@H]1C[C@H](F)C(=O)O1: 10.0
CC(=O)N/C=C(\O)CF: 11.5
NC[C@H](O)/C=C/C(=O)F: 16.3
N#CC[C@H](O)[C@@H](O)CF: 21.1
CN(CC=O)C(=O)CF: 23.1
NCC(=O)C(=O)CCF: 24.5
NCCC(=O)C(=O)CF: 27.4
CC(=O)CC[C@H](F)N=O: 63.8
O=C(O)[C@H](NF)C1CC1: 65.0
O/N=C(/CF)C[C@H]1CO1: 78.8